# Bond dissociation enthalpy by substituent (computed, gas phase, 298.15 K, machine-learned potential, ±0.5 kcal/mol)

substituent	molecule	product	bond dissociation enthalpy (kcal/mol)
tert-butyl	CC(C)(C)CC(=O)Nc1cccc(F)c1	CC(C)(C)C[C]=O + [NH]c1cccc(F)c1	83.4
methyl	CCC(=O)Nc1cccc(F)c1	CC[C]=O + [NH]c1cccc(F)c1	83.6
ethyl	CCCC(=O)Nc1cccc(F)c1	CCC[C]=O + [NH]c1cccc(F)c1	84.0
hydroxymethyl	O=C(CCO)Nc1cccc(F)c1	O=[C]CCO + [NH]c1cccc(F)c1	85.3
acetoxy	CC(=O)OCC(=O)Nc1cccc(F)c1	CC(=O)OC[C]=O + [NH]c1cccc(F)c1	85.6
amino	NCC(=O)Nc1cccc(F)c1	NC[C]=O + [NH]c1cccc(F)c1	85.9
formyl	O=CCC(=O)Nc1cccc(F)c1	O=[C]CC=O + [NH]c1cccc(F)c1	86.9
methoxy	COCC(=O)Nc1cccc(F)c1	COC[C]=O + [NH]c1cccc(F)c1	87.0
ethynyl	C#CCC(=O)Nc1cccc(F)c1	C#CC[C]=O + [NH]c1cccc(F)c1	87.2
fluoro	O=C(CF)Nc1cccc(F)c1	O=[C]CF + [NH]c1cccc(F)c1	87.5
cyano	N#CCC(=O)Nc1cccc(F)c1	N#CC[C]=O + [NH]c1cccc(F)c1	87.7
methylsulfonyl	CS(=O)(=O)CC(=O)Nc1cccc(F)c1	CS(=O)(=O)C[C]=O + [NH]c1cccc(F)c1	89.2